A relaxed molecule, calculated positions (bohr). Atoms in the order of the SMILES, hydrogens last

{"atoms": ["C", "C", "C", "C", "C", "C", "S", "S", "C", "P", "C", "C", "C", "C", "H", "H", "H", "H", "H", "H", "H", "H", "H", "H", "H", "H", "H", "H", "H", "H", "H"],
 "positions": [[-0.326, -5.995, 3.947], [0.305, -4.692, 1.505], [-1.071, -5.192, -0.693], [-0.47, -4.017, -2.959], [1.53, -2.304, -3.097], [2.083, -0.911, -5.49], [-0.182, 1.628, -6.132], [0.111, 3.86, -3.025], [-2.225, 2.553, -0.866], [-2.379, 4.129, 2.238], [0.938, 3.969, 3.245], [-2.575, 7.471, 1.312], [2.918, -1.812, -0.917], [2.308, -2.992, 1.353], [0.686, -7.782, 4.108], [-2.34, -6.406, 4.069], [0.194, -4.833, 5.563], [-2.636, -6.505, -0.619], [-1.587, -4.397, -4.63], [3.969, -0.093, -5.463], [1.915, -2.134, -7.142], [-4.081, 2.695, -1.747], [-1.804, 0.564, -0.533], [1.442, 2.0, 3.574], [1.125, 4.986, 5.026], [2.239, 4.773, 1.868], [-2.57, 8.616, 3.024], [-4.355, 7.804, 0.333], [-1.024, 8.069, 0.099], [4.463, -0.475, -0.988], [3.403, -2.579, 3.033]]}

Bonds of each atom but hydrogen, with their lengths:
C1: C2 2.839, H15 2.060, H16 2.059, H17 2.057
C2: C1 2.839, C3 2.641, C14 2.632
C3: C2 2.641, C4 2.622, H18 2.044
C4: C3 2.622, C5 2.637, H19 2.046
C5: C4 2.637, C6 2.824, C13 2.631
C6: C5 2.824, S7 3.463, H20 2.056, H21 2.062
S7: C6 3.463, S8 3.837
S8: S7 3.837, C9 3.439
C9: S8 3.439, P10 3.485, H22 2.059, H23 2.060
P10: C9 3.485, C11 3.470, C12 3.473
C11: P10 3.470, H24 2.059, H25 2.059, H26 2.058
C12: P10 3.473, H27 2.060, H28 2.059, H29 2.058
C13: C5 2.631, C14 2.630, H30 2.044
C14: C2 2.632, C13 2.630, H31 2.047

Aromatic bonds: C2:C3, C2:C14, C3:C4, C4:C5, C5:C13, C13:C14

SMILES: Cc1ccc(CSSCP(C)C)cc1